Conformers of C=C(/C=C\C(F)F)c1ccccc1 (computed, gas phase, atoms numbered as in the SMILES, hydrogens last, from a machine-learned potential, ±0.1 kcal/mol):

conformer	shape	ΔE (kcal/mol)
1	C1-C2-C3-C4 -47°; C3-C4-C5-F6 -142°; C1-C2-C8-C9 149°	0.00
2	C1-C2-C3-C4 157°; C3-C4-C5-F6 -130°; C1-C2-C8-C9 129°	0.84
3	C1-C2-C3-C4 -147°; C3-C4-C5-F6 -98°; C1-C2-C8-C9 41°	5.24